**Geometry of O=CCO[SiH2][N+](=O)[O-], C2H5NO4Si (computed, gas phase, Å, at the energy minimum)**

13
C2H5NO4Si
H -0.5247 -1.1156 1.9887
O 0.5948 0.9156 0.6892
O 0.7399 -2.9458 -0.0401
H 1.8717 -0.8094 1.8643
N 0.7574 -1.7408 -0.2801
H 0.5203 1.6236 -1.2363
H -0.3677 2.5608 -0.0295
H -1.9969 1.2764 -1.4805
O 0.9232 -1.2569 -1.4004
O -1.6441 -0.2407 -0.2012
C -0.1047 1.5478 -0.3419
Si 0.5880 -0.6286 1.1827
C -1.3571 0.8136 -0.7149

Rotational constants (GHz): 2.805, 1.452, 1.264